Computed bond strengths of ONc1nnsn1 (isolated molecules, 298.15 K, ±0.019 eV):

bond	radicals formed	bond dissociation enthalpy (eV)
N-O	hydroxyl radical, [OH] + [NH]c1nnsn1	2.337
C-N	[NH]O + [c]1nnsn1	3.912
O-H	[O]Nc1nnsn1 + hydrogen atom, [H]	3.353
N-H	O[N]c1nnsn1 + hydrogen atom, [H]	3.499